# Bonds broken and formed, calculated (gas phase, 298.15 K, bond dissociation enthalpies in kcal/mol, ±0.5 kcal/mol)

CC(=O)CC=CCF + methane, C -> acetone, CC(C)=O + CC=CCF: ΔH 1.5 kcal/mol
  broken: C-C in CC(=O)CC=CCF 68.7, C-H in methane, C 104.7
  formed: C-C in acetone, CC(C)=O 84.2, C-H in CC=CCF 87.7

CC(=O)ON1CC1Oc1ccccc1 + ammonia, N -> methylamine, CN + O=CON1CC1Oc1ccccc1: ΔH 17.8 kcal/mol
  broken: C-C in CC(=O)ON1CC1Oc1ccccc1 92.1, N-H in ammonia, N 107.2
  formed: C-N in methylamine, CN 84.2, C-H in O=CON1CC1Oc1ccccc1 97.3